Distorted molecules, computed positions (Å) and forces (eV/Å, ±0.009). Atoms in the order of the SMILES, hydrogens last

C=C[C@@H](N=C=O)c1ccc(F)cc1

Energy above the relaxed shape: 0.74 eV

{"atoms": ["C", "C", "C", "N", "C", "O", "C", "C", "C", "C", "F", "C", "C", "H", "H", "H", "H", "H", "H", "H", "H"],
 "positions": [[2.79, 0.79, 1.51], [1.55, 0.46, 1.69], [0.28, 1.0, 0.91], [0.72, 2.13, 0.05], [0.4, 2.45, -1.07], [0.2, 2.86, -2.14], [-0.45, 0.0, 0.14], [-1.82, -0.16, 0.27], [-2.52, -1.09, -0.46], [-1.83, -1.95, -1.31], [-2.5, -2.89, -1.96], [-0.46, -1.81, -1.49], [0.29, -0.93, -0.69], [3.05, 1.57, 0.83], [3.59, 0.4, 1.98], [1.21, -0.34, 2.45], [-0.33, 1.45, 1.67], [-2.31, 0.53, 0.94], [-3.64, -1.22, -0.41], [0.13, -2.53, -2.11], [1.38, -0.83, -0.87]],
 "forces": [[-1.18, 2.02, -1.94], [-3.69, -1.77, 0.54], [2.67, 1.57, 0.71], [-0.15, -0.58, 0.59], [0.15, 0.05, -0.11], [-0.12, 0.02, -0.11], [1.22, -2.73, -0.89], [0.66, 0.98, 0.1], [-2.2, -1.18, -0.5], [0.57, 0.99, 0.47], [-0.18, -0.28, -0.35], [1.63, -1.43, -0.01], [-1.32, 1.54, -0.28], [-0.09, 0.35, -0.54], [2.52, -1.67, 2.06], [0.76, 1.11, -1.11], [-0.51, 0.07, 0.3], [-0.43, -0.03, 0.09], [1.63, 0.28, 0.11], [-1.01, 0.8, 0.45], [-0.93, -0.12, 0.41]]}

Bond to hydrogen, length, relaxed length, force on H away from its neighbour:
C1–H14 1.07 1.08 0.58
C1–H15 1.01 1.08 3.61
C2–H16 1.15 1.08 -1.72
C3–H17 1.07 1.09 0.53
C8–H18 1.08 1.07 0.23
C9–H19 1.13 1.08 -1.64
C12–H20 1.12 1.08 -1.30
C13–H21 1.11 1.09 -0.99

C#CCc1ncccc1CCO

Energy above the relaxed shape: 4.43 eV

{"atoms": ["C", "C", "C", "C", "N", "C", "C", "C", "C", "C", "C", "O", "H", "H", "H", "H", "H", "H", "H", "H", "H", "H", "H"],
 "positions": [[-1.29, 1.1, 3.33], [-0.44, 0.21, 2.75], [0.23, -0.66, 1.9], [0.91, 0.09, 0.7], [2.1, 0.41, 0.66], [2.7, 1.07, -0.51], [1.88, 1.34, -1.47], [0.56, 0.94, -1.53], [-0.06, 0.34, -0.44], [-1.62, -0.19, -0.51], [-1.49, -1.57, -1.04], [-1.16, -1.75, -2.43], [-1.88, 1.66, 3.92], [-0.27, -1.55, 1.62], [1.24, -0.93, 2.43], [3.68, 1.29, -0.5], [2.27, 1.8, -2.32], [-0.2, 1.15, -2.42], [-1.97, 0.56, -1.23], [-1.83, 0.04, 0.47], [-2.71, -1.93, -1.15], [-1.09, -2.15, -0.35], [-0.25, -1.46, -2.39]],
 "forces": [[7.6, -7.93, -5.84], [-8.12, 7.91, 5.61], [6.23, 0.04, -0.35], [-6.57, -0.94, -2.16], [5.56, 1.55, -0.8], [-3.65, -2.92, 5.18], [-0.55, 0.88, -3.26], [-4.76, -0.41, -0.34], [1.02, -0.34, -0.21], [5.65, 2.75, -2.3], [-8.63, 0.43, -3.62], [0.79, 0.69, 2.05], [-1.43, 1.58, 1.67], [-0.72, -0.89, -0.39], [-1.83, -0.21, -0.41], [2.89, 0.56, 0.39], [0.5, 0.77, -1.25], [2.27, -0.24, 1.59], [-0.83, -0.45, 0.17], [-1.77, -0.43, 2.01], [3.07, 0.52, 0.83], [2.39, -3.03, 2.39], [0.88, 0.11, -0.98]]}

Bond to hydrogen, length, relaxed length, force on H away from its neighbour:
C1–H13 1.00 1.06 2.70
C3–H14 1.06 1.09 1.19
C3–H15 1.17 1.10 -1.71
C6–H16 1.00 1.08 2.95
C7–H17 1.04 1.09 1.55
C8–H18 1.19 1.09 -2.68
C10–H19 1.10 1.09 -0.15
C10–H20 1.03 1.10 2.18
C11–H21 1.28 1.09 -3.15
C11–H22 0.99 1.09 4.42
O12–H23 0.96 0.96 0.83